**Computed conformers (gas phase, atoms numbered as in the SMILES, hydrogens last, from a machine-learned potential, ±0.1 kcal/mol)**

**FC(F)(F)/C=C/C=C\S**

| conformer | shape | ΔE (kcal/mol) |
| --- | --- | --- |
| 1 | F1-C2-C5-C6 -121°; C5-C6-C7-C8 180°; C7-C8-S9-H14 180° | 0.00 |
| 2 | F1-C2-C5-C6 -2°; C5-C6-C7-C8 179°; C7-C8-S9-H14 -2° | 0.55 |
| 3 | F1-C2-C5-C6 -121°; C5-C6-C7-C8 -19°; C7-C8-S9-H14 -171° | 2.28 |
| 4 | F1-C2-C5-C6 -123°; C5-C6-C7-C8 -41°; C7-C8-S9-H14 -8° | 3.11 |

**FC(F)(F)/C=C\C=C\S**

| conformer | shape | ΔE (kcal/mol) |
| --- | --- | --- |
| 1 | F1-C2-C5-C6 122°; C5-C6-C7-C8 -180°; C7-C8-S9-H14 0° | 0.00 |
| 2 | F1-C2-C5-C6 121°; C5-C6-C7-C8 180°; C7-C8-S9-H14 179° | 0.46 |
| 3 | F1-C2-C5-C6 -160°; C5-C6-C7-C8 -36°; C7-C8-S9-H14 167° | 3.96 |

**FC(F)(F)/C=C/C=C/c1ccc(Cl)cc1**

| conformer | shape | ΔE (kcal/mol) |
| --- | --- | --- |
| 1 | F1-C2-C5-C6 1°; C5-C6-C7-C8 180°; C7-C8-C9-C10 176° | 0.00 |
| 2 | F1-C2-C5-C6 -121°; C5-C6-C7-C8 -32°; C7-C8-C9-C10 -12° | 3.12 |

**FC(F)(F)/C=C\C=C\c1ccc(Cl)cc1**

| conformer | shape | ΔE (kcal/mol) |
| --- | --- | --- |
| 1 | F1-C2-C5-C6 10°; C5-C6-C7-C8 -179°; C7-C8-C9-C10 179° | 0.00 |
| 2 | F1-C2-C5-C6 38°; C5-C6-C7-C8 39°; C7-C8-C9-C10 -169° | 4.00 |

**FC(F)(F)/C=C/C=C/c1ccco1**

| conformer | shape | ΔE (kcal/mol) |
| --- | --- | --- |
| 1 | F1-C2-C5-C6 0°; C5-C6-C7-C8 -180°; C7-C8-C9-C10 -180° | 0.00 |
| 2 | F1-C2-C5-C6 121°; C5-C6-C7-C8 -180°; C7-C8-C9-C10 0° | 1.33 |
| 3 | F1-C2-C5-C6 -1°; C5-C6-C7-C8 -28°; C7-C8-C9-C10 178° | 3.12 |
| 4 | F1-C2-C5-C6 -121°; C5-C6-C7-C8 -30°; C7-C8-C9-C10 -9° | 4.52 |

**FC(F)(F)/C=C\C=C/c1ccco1**

| conformer | shape | ΔE (kcal/mol) |
| --- | --- | --- |
| 1 | F1-C2-C5-C6 -8°; C5-C6-C7-C8 178°; C7-C8-C9-C10 179° | 0.00 |
| 2 | F1-C2-C5-C6 173°; C5-C6-C7-C8 -168°; C7-C8-C9-C10 24° | 0.59 |
| 3 | F1-C2-C5-C6 -122°; C5-C6-C7-C8 -60°; C7-C8-C9-C10 175° | 4.74 |
| 4 | F1-C2-C5-C6 -5°; C5-C6-C7-C8 -70°; C7-C8-C9-C10 -6° | 5.58 |